Computed effects of one substituent (isolated molecules, 298.15 K, ±0.5 kcal/mol):

**Bond dissociation enthalpy**

substituent: molecule; product; bond dissociation enthalpy (kcal/mol)
- 2-thienyl: COC(O)Cc1cccs1; CO[CH]O + [CH2]c1cccs1; 75.7
- 4-nitrophenyl: COC(O)Cc1ccc([N+](=O)[O-])cc1; CO[CH]O + [CH2]c1ccc([N+](=O)[O-])cc1; 77.4
- 4-aminophenyl: COC(O)Cc1ccc(N)cc1; CO[CH]O + [CH2]c1ccc(N)cc1; 77.5
- 4-methylphenyl: COC(O)Cc1ccc(C)cc1; CO[CH]O + [CH2]c1ccc(C)cc1; 78.0
- phenyl: COC(O)Cc1ccccc1; CO[CH]O + [CH2]c1ccccc1; 78.2
- 4-pyridyl: COC(O)Cc1ccncc1; CO[CH]O + [CH2]c1ccncc1; 78.8
- cyano: COC(O)CC#N; CO[CH]O + [CH2]C#N; 82.3
- cyclopropyl: COC(O)CC1CC1; CO[CH]O + [CH2]C1CC1; 87.0
- chloro: COC(O)CCl; CO[CH]O + [CH2]Cl; 87.6
- tert-butyl: COC(O)CC(C)(C)C; CO[CH]O + [CH2]C(C)(C)C; 87.8
- isopropyl: COC(O)CC(C)C; CO[CH]O + [CH2]C(C)C; 89.1
- ethyl: CCCC(O)OC; [CH2]CC + CO[CH]O; 89.1
- acetoxy: COC(O)COC(C)=O; CO[CH]O + [CH2]OC(C)=O; 89.2
- nitro: COC(O)C[N+](=O)[O-]; CO[CH]O + [CH2][N+](=O)[O-]; 89.5
- allyl: C=CCCC(O)OC; [CH2]CC=C + CO[CH]O; 89.9
- H: COC(C)O; CO[CH]O + [CH3]; 89.9
- fluoro: COC(O)CF; CO[CH]O + [CH2]F; 90.0
- benzyl: COC(O)CCc1ccccc1; CO[CH]O + [CH2]Cc1ccccc1; 90.5
- cyanomethyl: COC(O)CCC#N; CO[CH]O + [CH2]CC#N; 90.8
- fluoromethyl: COC(O)CCF; CO[CH]O + [CH2]CF; 91.0

**Hydrogenation of the C=O bond with [H][H]**

substituent: molecule; product; reaction enthalpy (kcal/mol)
- methylsulfonyl: CS(=O)(=O)C(=O)CC=O; CS(=O)(=O)C(=O)CCO; -22.2
- trifluoromethoxy: O=CCC(=O)OC(F)(F)F; O=C(CCO)OC(F)(F)F; -22.0
- bromo: O=CCC(=O)Br; O=C(Br)CCO; -21.9
- chloro: O=CCC(=O)Cl; O=C(Cl)CCO; -21.9
- fluoro: O=CCC(=O)F; O=C(F)CCO; -21.9
- hydroxy: O=CCC(=O)O; O=C(O)CCO; -21.5
- H: O=CCC=O; O=CCCO; -21.4
- phenoxy: O=CCC(=O)Oc1ccccc1; O=C(CCO)Oc1ccccc1; -21.4
- methylsulfinyl: CS(=O)C(=O)CC=O; CS(=O)C(=O)CCO; -21.4
- methoxy: COC(=O)CC=O; COC(=O)CCO; -21.3
- dimethylamino: CN(C)C(=O)CC=O; CN(C)C(=O)CCO; -21.2
- mercapto: O=CCC(=O)S; O=C(S)CCO; -21.1
- nitro: O=CCC(=O)[N+](=O)[O-]; O=C(CCO)[N+](=O)[O-]; -21.1
- methylthio: CSC(=O)CC=O; CSC(=O)CCO; -20.6
- acetamido: CC(=O)NC(=O)CC=O; CC(=O)NC(=O)CCO; -20.3
- acetoxy: CC(=O)OC(=O)CC=O; CC(=O)OC(=O)CCO; -20.2
- amino: NC(=O)CC=O; NC(=O)CCO; -19.6

**Proton affinity**

substituent: molecule; product; proton affinity (kcal/mol)
- chloro: O=C(Cl)Cc1ccncc1; [OH+]=C(Cl)Cc1ccncc1; 180.3
- H: O=CCc1ccncc1; [OH+]=CCc1ccncc1; 188.4
- mercapto: O=C(S)Cc1ccncc1; [OH+]=C(S)Cc1ccncc1; 194.4
- hydroxymethyl: O=C(CO)Cc1ccncc1; OCC(=[OH+])Cc1ccncc1; 196.6
- phenoxy: O=C(Cc1ccncc1)Oc1ccccc1; [OH+]=C(Cc1ccncc1)Oc1ccccc1; 199.9
- trimethylsilyl: C[Si](C)(C)C(=O)Cc1ccncc1; C[Si](C)(C)C(=[OH+])Cc1ccncc1; 205.0
- 4-methylphenyl: Cc1ccc(C(=O)Cc2ccncc2)cc1; Cc1ccc(C(=[OH+])Cc2ccncc2)cc1; 206.5